**Enthalpies of homolysis (calculated, gas phase, 298.15 K, machine-learned potential, ±0.5 kcal/mol)**

C=COCC(=C)c1ccncc1

bond	radicals formed	enthalpy of homolysis (kcal/mol)
C-O	C=C[O] + [CH2]C(=C)c1ccncc1	51.2
C-H	C=CO[CH]C(=C)c1ccncc1 + hydrogen atom ([H])	83.5
C-C	[CH2]OC=C + C=[C]c1ccncc1	91.3
C-O	vinyl radical ([CH]=C) + C=C(C[O])c1ccncc1	101.6
C-H	C=COCC(=C)c1c[c]ncc1 + hydrogen atom ([H])	107.4
C-H	C=[C]OCC(=C)c1ccncc1 + hydrogen atom ([H])	110.4
C-H	[CH]=C(COC=C)c1ccncc1 + hydrogen atom ([H])	112.1
C-H	C=COCC(=C)c1[c]cncc1 + hydrogen atom ([H])	112.4
C-H	[CH]=COCC(=C)c1ccncc1 + hydrogen atom ([H])	112.9
C-C	C=[C]COC=C + [c]1ccncc1	113.8

C#CCCB(C)C

bond	radicals formed	enthalpy of homolysis (kcal/mol)
C-C	C#C[CH2] + [CH2]B(C)C	71.5
C-H	C#C[CH]CB(C)C + hydrogen atom ([H])	87.1
C-H	C#CC[CH]B(C)C + hydrogen atom ([H])	93.0
C-H	C#CCCB([CH2])C + hydrogen atom ([H])	96.2
C-B	C#CC[CH2] + C[B]C	102.2
C-B	C#CCC[B]C + methyl radical ([CH3])	103.9
C-C	[C]#C + [CH2]CB(C)C	121.6
C-H	[C]#CCCB(C)C + hydrogen atom ([H])	133.0